# Conformers, calculated (isolated molecules, atoms numbered as in the SMILES, hydrogens last, ±0.4 kJ/mol)

## CCNc1ccc(C#Cc2nnccc2OC)c(P(C)C)c1

conformer  shape                                                                          energy above the lowest (kJ/mol)
1          C1-C2-N3-C4 172°; C2-N3-C4-C5 -164°; C14-C15-O16-C17 3°; C7-C18-P19-C20 -173°  0.00
2          C1-C2-N3-C4 174°; C2-N3-C4-C5 16°; C14-C15-O16-C17 0°; C7-C18-P19-C20 -51°     2.55
3          C1-C2-N3-C4 173°; C2-N3-C4-C5 17°; C14-C15-O16-C17 -1°; C7-C18-P19-C20 -174°   3.46
4          C1-C2-N3-C4 67°; C2-N3-C4-C5 21°; C14-C15-O16-C17 0°; C7-C18-P19-C20 51°       6.31
5          C1-C2-N3-C4 87°; C2-N3-C4-C5 -12°; C14-C15-O16-C17 0°; C7-C18-P19-C20 52°      7.91

## CCNc1ccc(OC(F)(F)F)c2c1[C@@H](CCO)C2

conformer  shape                                                                                                                          energy above the lowest (kJ/mol)
1          C1-C2-N3-C4 -179°; C2-N3-C4-C5 -6°; C6-C7-O8-C9 -176°; C7-O8-C9-F10 179°; C14-C15-C16-C17 -70°                                 0.00
2          C1-C2-N3-C4 66°; C2-N3-C4-C5 23°; C6-C7-O8-C9 -179°; C7-O8-C9-F10 179°; C14-C15-C16-C17 -99°; hydrogen bond N3-H···O18 1.95 Å  4.49
3          C1-C2-N3-C4 60°; C2-N3-C4-C5 -141°; C6-C7-O8-C9 -176°; C7-O8-C9-F10 59°; C14-C15-C16-C17 26°                                   4.67
4          C1-C2-N3-C4 68°; C2-N3-C4-C5 18°; C6-C7-O8-C9 0°; C7-O8-C9-F10 60°; C14-C15-C16-C17 -82°; hydrogen bond N3-H···O18 1.96 Å      6.69
5          C1-C2-N3-C4 69°; C2-N3-C4-C5 17°; C6-C7-O8-C9 -179°; C7-O8-C9-F10 59°; C14-C15-C16-C17 32°                                     7.81